Electron affinities of radicals (computed, isolated molecules, 298.15 K, ±0.03 eV)

| radical | anion | electron affinity (eV) |
| --- | --- | --- |
| C1C[N]CCC(CCN2CCC3CCCNC32)C1 | C1C[N-]CCC(CCN2CCC3CCCNC32)C1 | 0.648 |
| C1CNCCC(CCN2CCC3CCC[N]C32)C1 | C1CNCCC(CCN2CCC3CCC[N-]C32)C1 | 1.175 |
| C1C[N]CC(SCC2CCOC2)C1 | C1C[N-]CC(SCC2CCOC2)C1 | 1.206 |